Heats of reaction, calculated (isolated molecules, 298.15 K, ±0.03 eV)

| reaction | reaction enthalpy (eV) | Gibbs energy of reaction (eV) |
| --- | --- | --- |
| FC1OCOO1 + chlorine, ClCl ⇌ FC1OOC(Cl)O1 + hydrogen chloride, Cl | -1.427 | -1.392 |
| Fc1ccc(C2OCOO2)cc1 + nitric acid, O[N+](=O)[O-] ⇌ O=[N+]([O-])c1cc(C2OCOO2)ccc1F + water, O | -0.967 | -0.905 |